One bond to hydrogen stretched or pressed: calculated positions (bohr) and forces (hartree/bohr, ±0.00018); atoms in the order of the SMILES, hydrogens last

molecule,bond,relaxed length (bohr),length (bohr),"force on H, away from its neighbour (hartree/bohr)",energy above the relaxed shape (hartree)
N#C/C=C/C=C/OC(F)(F)F,C5–H14,2.044,1.881,0.0759,0.0057
CC#C/C=C/C=C/S(C)(=O)=O,C9–H19,2.056,2.263,-0.0529,0.0061

N#C/C=C/C=C/OC(F)(F)F

Positions:
N1 -9.132 -2.095 1.335
C2 -7.280 -1.592 0.277
C3 -5.017 -0.973 -1.044
C4 -2.814 -0.624 0.172
C5 -0.486 0.003 -1.104
C6 1.652 0.329 0.189
O7 3.843 0.928 -1.076
C8 5.917 1.235 0.388
F9 5.611 3.085 2.066
F10 7.822 1.799 -1.102
F11 6.473 -0.853 1.679
H12 -5.149 -0.795 -3.074
H13 -2.760 -0.816 2.210
H14 -0.479 0.195 -2.975
H15 1.795 0.153 2.220

Forces:
N1 0.0005 0.0001 -0.0004
C2 -0.0009 -0.0002 0.0005
C3 0.0007 0.0002 0.0000
C4 0.0007 0.0000 0.0019
C5 -0.0002 -0.0073 0.0720
C6 -0.0002 -0.0003 0.0030
O7 -0.0002 -0.0002 -0.0002
C8 0.0005 0.0003 -0.0001
F9 0.0001 0.0000 0.0000
F10 -0.0005 -0.0002 0.0003
F11 -0.0001 0.0002 -0.0003
H12 -0.0002 -0.0001 -0.0004
H13 -0.0004 -0.0002 -0.0002
H14 0.0000 0.0077 -0.0755
H15 0.0003 0.0001 -0.0006

CC#C/C=C/C=C/S(C)(=O)=O

Positions:
C1 -2.780 -9.288 3.808
C2 -2.410 -6.629 3.184
C3 -2.104 -4.427 2.652
C4 -1.792 -1.825 2.090
C5 -0.555 -0.954 0.039
C6 -0.297 1.720 -0.451
C7 0.894 2.671 -2.473
S8 0.962 5.937 -2.980
C9 4.185 6.719 -2.610
O10 -0.421 7.146 -0.988
O11 0.308 6.381 -5.572
H12 -2.884 -9.546 5.844
H13 -4.529 -9.984 2.979
H14 -1.227 -10.426 3.086
H15 -2.615 -0.481 3.399
H16 0.267 -2.273 -1.290
H17 -1.139 3.033 0.879
H18 1.755 1.529 -3.932
H19 4.344 8.930 -3.063
H20 5.296 5.640 -3.960
H21 4.758 6.327 -0.681

Forces:
C1 0.0002 0.0003 -0.0003
C2 0.0000 0.0002 0.0000
C3 -0.0002 -0.0008 0.0003
C4 0.0004 0.0006 -0.0008
C5 -0.0004 0.0000 0.0005
C6 -0.0002 0.0002 0.0002
C7 0.0003 -0.0001 0.0005
S8 -0.0006 0.0032 -0.0011
C9 0.0032 0.0466 -0.0101
O10 0.0002 -0.0006 -0.0004
O11 0.0002 -0.0005 0.0009
H12 0.0000 0.0000 0.0001
H13 0.0000 0.0000 0.0000
H14 -0.0001 0.0000 0.0000
H15 0.0000 0.0000 0.0000
H16 0.0001 -0.0002 -0.0001
H17 0.0001 -0.0001 0.0000
H18 0.0001 -0.0001 -0.0004
H19 -0.0040 -0.0517 0.0106
H20 0.0003 0.0016 -0.0006
H21 0.0002 0.0016 0.0004